Enthalpies of homolysis of C=CCOC(C=C)[Si](C)(C)C, calculated (gas phase, 298.15 K, ±0.5 kcal/mol)

| bond | radicals formed | enthalpy of homolysis (kcal/mol) |
| --- | --- | --- |
| C-C | vinyl radical ([CH]=C) + [CH2]OC(C=C)[Si](C)(C)C | 97.2 |
| C-O | allyl radical ([CH2]C=C) + C=CC([O])[Si](C)(C)C | 59.3 |
| C-O | C=CC[O] + C=C[CH][Si](C)(C)C | 69.0 |
| C-C | C=CCO[CH][Si](C)(C)C + vinyl radical ([CH]=C) | 92.8 |
| C-Si | C=C[CH]OCC=C + C[Si](C)C | 69.9 |
| C-Si | C=CCOC(C=C)[Si](C)C + methyl radical ([CH3]) | 93.2 |
| C-H | [CH]=CCOC(C=C)[Si](C)(C)C + hydrogen atom ([H]) | 111.3 |
| C-H | C=[C]COC(C=C)[Si](C)(C)C + hydrogen atom ([H]) | 109.2 |
| C-H | C=C[CH]OC(C=C)[Si](C)(C)C + hydrogen atom ([H]) | 80.1 |
| C-H | C=CCO[C](C=C)[Si](C)(C)C + hydrogen atom ([H]) | 82.1 |
| C-H | C=[C]C(OCC=C)[Si](C)(C)C + hydrogen atom ([H]) | 107.7 |
| C-H | [CH]=CC(OCC=C)[Si](C)(C)C + hydrogen atom ([H]) | 111.7 |
| C-H | [CH2][Si](C)(C)C(C=C)OCC=C + hydrogen atom ([H]) | 101.3 |